Reaction enthalpies from bond strengths, computed (isolated molecules, 298.15 K, bond dissociation enthalpies in kJ/mol, ±2 kJ/mol):

C=COCCN + BrBr → NCBr + C=COCBr
Broken: C-C in C=COCCN 344, Br-Br in BrBr 192
Formed: C-Br in NCBr 285, C-Br in C=COCBr 287
ΔH = 536 - 572 = -36 kJ/mol

O=Cc1ccc(C=O)cc1 + S → O=CS + O=Cc1ccccc1
Broken: C-C in O=Cc1ccc(C=O)cc1 410, S-H in S 380
Formed: C-S in O=CS 309, C-H in O=Cc1ccccc1 472
ΔH = 790 - 781 = 9 kJ/mol